Enthalpies of isomers of C5H10ClFO, calculated (isolated molecules, 298.15 K, from a machine-learned potential, ±0.4 kcal/mol):

isomer: relative enthalpy (kcal/mol)
OCCC[C@H](Cl)CF: 0.0
COCCC[C@H](F)Cl: 7.9
COC[C@H](Cl)CCF: 8.8
COCC[C@H](Cl)CF: 8.9